# Computed deprotonation enthalpies (gas phase, 298.15 K, from a machine-learned potential, ±1.9 kJ/mol)

## NCc1ccns1

ion formed	atom	deprotonation enthalpy (kJ/mol)
[NH-]Cc1ccns1	N	1596.9

## CSCN=CCC=O

ion formed	atom	deprotonation enthalpy (kJ/mol)
CSCN=C[CH-]C=O	C	1417.6

## C=C(CO)C1CC1

ion formed	atom	deprotonation enthalpy (kJ/mol)
C=C(C[O-])C1CC1	O	1562.3

## CCC(N)CSC

ion formed	atom	deprotonation enthalpy (kJ/mol)
CCC([NH-])CSC	N	1626.7

## O=C(CO)NCCO

ion formed	atom	deprotonation enthalpy (kJ/mol)
O=C(CO)[N-]CCO	N	1426.8
O=C(C[O-])NCCO	O	1474.0
O=C(CO)NCC[O-]	O	1474.9
O=C([CH-]O)NCCO	C	1520.4

## NC(=O)C1CCC(S)C1

ion formed	atom	deprotonation enthalpy (kJ/mol)
NC(=O)C1CCC([S-])C1	S	1414.4
NC(=O)[C-]1CCC(S)C1	C	1542.6

## NC(B(O)O)C(=O)O

ion formed	atom	deprotonation enthalpy (kJ/mol)
NC(B(O)O)C(=O)[O-]	O	1387.4
NC(B([O-])O)C(=O)O	O	1447.8
N[C-](B(O)O)C(=O)O	C	1456.6

## N#CCC(=O)C=[N+]=[N-]

ion formed	atom	deprotonation enthalpy (kJ/mol)
N#C[CH-]C(=O)C=[N+]=[N-]	C	1399.3